Vibrations, calculated (gas phase, harmonic)

C[C@H]1CCC=C[C@H]1CN, C8H15N:

Vibrational wavenumbers, cm⁻¹: 87, 143, 169, 244, 266, 289, 314, 326, 377, 431, 460, 499, 636, 706, 755, 775, 848, 871, 903, 938, 956, 974, 992, 1003, 1054, 1069, 1096, 1120, 1142, 1157, 1173, 1200, 1254, 1268, 1302, 1327, 1336, 1369, 1375, 1389, 1409, 1410, 1422, 1437, 1484, 1501, 1503, 1511, 1530, 1651, 1702, 2967, 2990, 3006, 3011, 3027, 3039, 3060, 3079, 3100, 3100, 3111, 3133, 3161, 3491, 3581
Zero-point energy: 6.014 eV
Entropy at 298.15 K (vibrations below 60 cm^-1 counted as 60): 384.7 J/(mol K)
Rotational constants (GHz): 2.000, 1.596, 1.197

C[C@H]1CCC=C[C@@H]1Cc1ccccc1, C14H18:

Vibrational wavenumbers, cm⁻¹: 30, 46, 63, 93, 191, 203, 218, 235, 291, 339, 374, 408, 412, 428, 477, 518, 552, 595, 629, 696, 711, 739, 758, 814, 836, 856, 859, 906, 928, 931, 958, 966, 987, 999, 1004, 1018, 1045, 1050, 1056, 1071, 1105, 1121, 1124, 1149, 1171, 1185, 1198, 1218, 1231, 1237, 1265, 1297, 1324, 1328, 1336, 1350, 1369, 1378, 1386, 1402, 1414, 1431, 1484, 1485, 1491, 1495, 1505, 1509, 1533, 1632, 1654, 1701, 2980, 2996, 3014, 3019, 3029, 3037, 3063, 3071, 3085, 3100, 3115, 3147, 3164, 3169, 3170, 3185, 3194, 3206
Zero-point energy: 7.720 eV
Entropy at 298.15 K (vibrations below 60 cm^-1 counted as 60): 467.0 J/(mol K)
Rotational constants (GHz): 1.484, 0.370, 0.326

C[C@H]1CCC=C[C@@H]1S(C)(=O)=O, C8H14O2S:

Vibrational wavenumbers, cm⁻¹: 43, 70, 168, 177, 194, 226, 240, 267, 288, 335, 357, 393, 422, 460, 475, 522, 562, 665, 719, 747, 827, 853, 905, 932, 959, 963, 971, 982, 1007, 1038, 1068, 1109, 1123, 1149, 1157, 1206, 1228, 1249, 1276, 1296, 1321, 1349, 1364, 1375, 1386, 1392, 1418, 1425, 1459, 1463, 1485, 1495, 1504, 1519, 1701, 3012, 3016, 3021, 3030, 3036, 3067, 3074, 3083, 3104, 3151, 3166, 3170, 3184, 3189
Zero-point energy: 5.802 eV
Entropy at 298.15 K (vibrations below 60 cm^-1 counted as 60): 434.6 J/(mol K)
Rotational constants (GHz): 1.527, 0.817, 0.640